**Computed bond strengths (gas phase, 298.15 K, some bonds left out, from a machine-learned potential, ±3 kJ/mol)**

CNc1c(C(C)(C)CC#N)ccc(NC(C)C)c1C(C)=O

bond,radicals formed,bond dissociation enthalpy (kJ/mol)
C-C,[CH2]C(C)(C)c1ccc(NC(C)C)c(C(C)=O)c1NC + [C]#N,491.0
C-H,CNc1c(C(C)(C)CC#N)c[c]c(NC(C)C)c1C(C)=O + [H],465.4
C-H,CNc1c(C(C)(C)CC#N)[c]cc(NC(C)C)c1C(C)=O + [H],459.6
C-H,[CH2]C(C)Nc1ccc(C(C)(C)CC#N)c(NC)c1C(C)=O + [H],427.0
C-H,[CH2]C(C)(CC#N)c1ccc(NC(C)C)c(C(C)=O)c1NC + [H],410.7
C-N,CNc1c(C(C)=O)[c]ccc1C(C)(C)CC#N + CC(C)[NH],407.5
C-H,[CH2]C(=O)c1c(NC(C)C)ccc(C(C)(C)CC#N)c1NC + [H],396.6
C-C,CNc1[c]c(NC(C)C)ccc1C(C)(C)CC#N + C[C]=O,386.6
C-H,CNc1c(C(C)(C)CC#N)ccc(N[C](C)C)c1C(C)=O + [H],384.3
C-C,CNc1[c]ccc(NC(C)C)c1C(C)=O + C[C](C)CC#N,383.0
C-H,[CH2]Nc1c(C(C)(C)CC#N)ccc(NC(C)C)c1C(C)=O + [H],376.1
C-H,CNc1c(C(C)(C)[CH]C#N)ccc(NC(C)C)c1C(C)=O + [H],371.5
N-H,CNc1c(C(C)(C)CC#N)ccc([N]C(C)C)c1C(C)=O + [H],364.5
C-N,C[NH] + CC(=O)c1[c]c(C(C)(C)CC#N)ccc1NC(C)C,349.2
N-H,C[N]c1c(C(C)(C)CC#N)ccc(NC(C)C)c1C(C)=O + [H],345.5
C-C,C[CH]Nc1ccc(C(C)(C)CC#N)c(NC)c1C(C)=O + [CH3],337.8
C-C,CNc1c(C(C)(C)CC#N)ccc(NC(C)C)c1[C]=O + [CH3],322.0
C-C,CNc1c([C](C)CC#N)ccc(NC(C)C)c1C(C)=O + [CH3],307.1
C-N,CNc1c(C(C)(C)CC#N)ccc([NH])c1C(C)=O + C[CH]C,303.5
C-C,CNc1c([C](C)C)ccc(NC(C)C)c1C(C)=O + [CH2]C#N,284.8
C-N,[CH3] + CC(=O)c1c(NC(C)C)ccc(C(C)(C)CC#N)c1[NH],263.4

N#CN(C#N)C(=O)c1nnc(Oc2nnns2)o1

bond,radicals formed,bond dissociation enthalpy (kJ/mol)
C-C,N#CN([C]=O)C#N + [c]1nnc(Oc2nnns2)o1,438.2
C-N,[C]#N + N#C[N]C(=O)c1nnc(Oc2nnns2)o1,397.2
C-O,N#CN(C#N)C(=O)c1nn[c]o1 + [O]c1nnns1,370.9
C-O,N#CN(C#N)C(=O)c1nnc([O])o1 + [c]1nnns1,314.3
C-N,N#C[N]C#N + O=[C]c1nnc(Oc2nnns2)o1,290.8

O=[N+]([O-])N1CCN(F)CC1

bond,radicals formed,bond dissociation enthalpy (kJ/mol)
C-H,O=[N+]([O-])N1[CH]CN(F)CC1 + [H],395.9
F-N,O=[N+]([O-])N1CC[N]CC1 + [F],295.3
N-N,O=[N+][O-] + FN1CC[N]CC1,195.7